# Computed bond strengths (isolated molecules, 298.15 K, some bonds left out, machine-learned potential, ±0.5 kcal/mol)

## CN(C)CC(=O)OCS

| bond | radicals formed | bond dissociation enthalpy (kcal/mol) |
| --- | --- | --- |
| C-N | methyl radical, [CH3] + C[N]CC(=O)OCS | 79.7 |
| C-N | C[N]C + [CH2]C(=O)OCS | 73.8 |
| C-C | [CH2]N(C)C + O=[C]OCS | 84.1 |
| C-O | CN(C)C[C]=O + [O]CS | 96.8 |
| C-S | [CH2]OC(=O)CN(C)C + sulfanyl radical, [SH] | 74.1 |
| C-H | [CH2]N(C)CC(=O)OCS + hydrogen atom, [H] | 92.9 |
| C-H | CN(C)[CH]C(=O)OCS + hydrogen atom, [H] | 80.0 |
| C-H | CN(C)CC(=O)O[CH]S + hydrogen atom, [H] | 96.4 |
| S-H | CN(C)CC(=O)OC[S] + hydrogen atom, [H] | 87.4 |

## CN(C)COC(=O)CN

| bond | radicals formed | bond dissociation enthalpy (kcal/mol) |
| --- | --- | --- |
| C-N | methyl radical, [CH3] + C[N]COC(=O)CN | 82.9 |
| C-N | C[N]C + [CH2]OC(=O)CN | 83.5 |
| C-O | CN(C)C[O] + NC[C]=O | 99.0 |
| C-C | CN(C)CO[C]=O + [CH2]N | 84.4 |
| C-N | [CH2]C(=O)OCN(C)C + amino radical, [NH2] | 82.3 |
| C-H | [CH2]N(C)COC(=O)CN + hydrogen atom, [H] | 93.9 |
| C-H | CN(C)[CH]OC(=O)CN + hydrogen atom, [H] | 95.9 |
| C-H | CN(C)COC(=O)[CH]N + hydrogen atom, [H] | 81.0 |
| N-H | CN(C)COC(=O)C[NH] + hydrogen atom, [H] | 100.4 |

## CN(C)COC(=O)CS

| bond | radicals formed | bond dissociation enthalpy (kcal/mol) |
| --- | --- | --- |
| C-N | methyl radical, [CH3] + C[N]COC(=O)CS | 81.7 |
| C-N | C[N]C + [CH2]OC(=O)CS | 83.8 |
| C-O | [CH2]N(C)C + [O]C(=O)CS | 85.5 |
| C-O | CN(C)C[O] + O=[C]CS | 98.9 |
| C-C | CN(C)CO[C]=O + [CH2]S | 83.2 |
| C-S | [CH2]C(=O)OCN(C)C + sulfanyl radical, [SH] | 69.0 |
| C-H | [CH2]N(C)COC(=O)CS + hydrogen atom, [H] | 93.9 |
| C-H | CN(C)[CH]OC(=O)CS + hydrogen atom, [H] | 96.1 |
| C-H | CN(C)COC(=O)[CH]S + hydrogen atom, [H] | 84.0 |
| S-H | CN(C)COC(=O)C[S] + hydrogen atom, [H] | 86.8 |

## COC(=O)CN(C)C

| bond | radicals formed | bond dissociation enthalpy (kcal/mol) |
| --- | --- | --- |
| C-O | methoxy radical, C[O] + CN(C)C[C]=O | 98.0 |
| C-C | CO[C]=O + [CH2]N(C)C | 83.8 |
| C-N | [CH2]C(=O)OC + C[N]C | 74.2 |
| C-N | C[N]CC(=O)OC + methyl radical, [CH3] | 80.0 |
| C-H | [CH2]OC(=O)CN(C)C + hydrogen atom, [H] | 99.4 |
| C-H | COC(=O)[CH]N(C)C + hydrogen atom, [H] | 81.3 |
| C-H | [CH2]N(C)CC(=O)OC + hydrogen atom, [H] | 92.7 |